Calculated reaction energies (gas phase, 298.15 K, machine-learned potential, ±2 kJ/mol):

| reaction | type | heat of reaction (kJ/mol) |
| --- | --- | --- |
| CCOC(F)(F)F + C (methane) -> CC (ethane) + COC(F)(F)F | exchange of groups with methane | 25 |
| OCCc1ccc(O)s1 -> O=CCc1ccc(O)s1 + [H][H] (hydrogen) | loss of hydrogen from the alcohol | 80 |
| CNC(=O)C(N)C(C)=O + CO (methanol) -> CNC(=O)C(N)C(C)(O)OC | addition of methanol to the carbonyl group | -51 |
| CC(=O)NCPF + O (water) -> CC(=O)O (acetic acid) + NCPF | hydrolysis of the C(=O)-N bond | 24 |
| CN(C)C1COCOC1 + ClCl (chlorine) -> CN(C)C1COCOC1Cl + Cl (hydrogen chloride) | chlorination of a saturated carbon | -134 |
| [N-]=[N+]=NCOC(F)(F)F + ClCl (chlorine) -> [N-]=[N+]=NC(Cl)OC(F)(F)F + Cl (hydrogen chloride) | chlorination of a saturated carbon | -115 |
| C#CCNC(=O)COC + O (water) -> C#CCN (aminomethylacetylene) + COCC(=O)O | hydrolysis of the C(=O)-N bond | 33 |
| COC(C)(O)CN -> COC(C)=CN + O (water) | loss of water | 74 |